# Bond lengths and angles of CC(C)(C)C/C=C\Cc1ccccc1 (calculated, gas phase, atoms numbered as in the SMILES, hydrogens last)

| bond | length (Å) |
| --- | --- |
| C1-C2 | 1.527 |
| C2-C3 | 1.526 |
| C2-C4 | 1.526 |
| C2-C5 | 1.543 |
| C5-C6 | 1.499 |
| C6=C7 | 1.337 |
| C7-C8 | 1.500 |
| C8-C9 | 1.512 |
| C9:C10 | 1.396 |
| C10:C11 | 1.389 |
| C11:C12 | 1.392 |
| C12:C13 | 1.389 |
| C13:C14 | 1.392 |
| C14:C9 | 1.393 |

| angle | value (degrees) |
| --- | --- |
| C1-C2-C3 | 109.6 |
| C1-C2-C4 | 109.3 |
| C1-C2-C5 | 110.4 |
| C3-C2-C4 | 109.3 |
| C3-C2-C5 | 110.1 |
| C4-C2-C5 | 108.1 |
| C2-C5-C6 | 114.8 |
| C5-C6-C7 | 127.0 |
| C6-C7-C8 | 126.8 |
| C7-C8-C9 | 112.3 |
| C8-C9-C10 | 120.2 |
| C8-C9-C14 | 121.1 |
| C10-C9-C14 | 118.6 |
| C9-C10-C11 | 120.7 |